**Vibrations of C=C(C)c1cccc(/C=C\C2CC2)c1, C14H16, calculated (isolated molecules, harmonic)**

Vibrational wavenumbers, cm⁻¹: 28, 37, 54, 86, 138, 158, 204, 212, 249, 285, 330, 356, 392, 433, 487, 508, 529, 536, 609, 680, 703, 710, 737, 763, 780, 822, 836, 857, 909, 913, 920, 931, 938, 964, 972, 986, 995, 1016, 1023, 1050, 1068, 1077, 1111, 1137, 1144, 1149, 1189, 1206, 1222, 1225, 1277, 1300, 1345, 1350, 1356, 1414, 1434, 1461, 1463, 1474, 1490, 1503, 1511, 1525, 1623, 1646, 1683, 1691, 3033, 3094, 3130, 3134, 3142, 3147, 3151, 3161, 3175, 3184, 3189, 3203, 3205, 3229, 3240, 3243
Zero-point energy: 675.1 kJ/mol
Entropy at 298.15 K (vibrations below 60 cm^-1 counted as 60): 480.9 J/(mol K)
Rotational constants (GHz): 0.981, 0.462, 0.330